Computed acidities of C=CC(CCO)S(C)=O (isolated molecules, 298.15 K, ±0.02 eV)

ion formed	atom	deprotonation enthalpy (eV)
C=C[C-](CCO)S(C)=O	C	15.274
C=CC(CC[O-])S(C)=O	O	15.829
C=CC(CCO)S([CH2-])=O	C	15.881